Computed vibrations (isolated molecules, harmonic):

COC(=O)COC(=O)NCCc1ccccc1, C12H15NO4:

Vibrational wavenumbers, cm⁻¹: 26, 32, 39, 43, 64, 90, 107, 117, 149, 182, 220, 245, 272, 322, 349, 356, 388, 415, 456, 501, 522, 569, 585, 601, 629, 682, 714, 721, 766, 781, 793, 865, 867, 874, 932, 938, 980, 994, 1008, 1019, 1044, 1050, 1057, 1064, 1094, 1113, 1173, 1180, 1186, 1202, 1217, 1223, 1234, 1255, 1296, 1310, 1333, 1333, 1364, 1372, 1393, 1404, 1468, 1482, 1484, 1488, 1494, 1496, 1508, 1534, 1556, 1631, 1654, 1796, 1807, 3049, 3067, 3070, 3096, 3102, 3131, 3153, 3155, 3167, 3175, 3177, 3186, 3194, 3206, 3636
Zero-point energy: 164.5 kcal/mol
Entropy at 298.15 K (vibrations below 60 cm^-1 counted as 60): 548.3 J/(mol K)
Rotational constants (GHz): 0.784, 0.291, 0.245

NC(=O)COCOCc1ccc(C(F)(F)F)cc1, C11H12F3NO3:

Vibrational wavenumbers, cm⁻¹: 4, 11, 20, 25, 34, 57, 103, 112, 161, 198, 222, 252, 287, 298, 322, 352, 404, 409, 418, 473, 474, 527, 533, 544, 585, 601, 640, 644, 653, 677, 746, 777, 831, 859, 866, 897, 947, 978, 995, 1003, 1014, 1037, 1039, 1090, 1101, 1104, 1128, 1157, 1180, 1200, 1204, 1208, 1241, 1257, 1287, 1331, 1338, 1353, 1359, 1371, 1400, 1421, 1441, 1452, 1499, 1506, 1520, 1559, 1612, 1632, 1670, 1776, 3036, 3044, 3050, 3095, 3105, 3116, 3182, 3188, 3210, 3215, 3608, 3750
Zero-point energy: 143.0 kcal/mol
Entropy at 298.15 K (vibrations below 60 cm^-1 counted as 60): 563.6 J/(mol K)
Rotational constants (GHz): 1.085, 0.139, 0.131

COC(=O)c1cc(-c2ccc(C)cc2)n[nH]1, C12H12N2O2:

Vibrational wavenumbers, cm⁻¹: 6, 23, 52, 68, 86, 105, 152, 160, 181, 254, 257, 309, 337, 367, 409, 423, 438, 514, 538, 581, 629, 649, 658, 708, 729, 786, 809, 820, 834, 842, 858, 963, 965, 988, 991, 1008, 1039, 1053, 1064, 1071, 1132, 1170, 1186, 1204, 1214, 1229, 1245, 1262, 1311, 1330, 1348, 1407, 1417, 1447, 1478, 1482, 1496, 1497, 1500, 1504, 1508, 1573, 1602, 1625, 1668, 1774, 3038, 3069, 3104, 3127, 3153, 3171, 3173, 3185, 3192, 3207, 3281, 3661
Zero-point energy: 139.7 kcal/mol
Entropy at 298.15 K (vibrations below 60 cm^-1 counted as 60): 513.1 J/(mol K)
Rotational constants (GHz): 1.871, 0.205, 0.185

c1cc(CC[C@@H]2CCCCNC2)cnn1, C12H19N3:

Vibrational wavenumbers, cm⁻¹: 19, 31, 57, 74, 126, 143, 167, 213, 274, 289, 311, 333, 377, 380, 393, 431, 510, 525, 543, 624, 680, 721, 754, 772, 788, 840, 844, 865, 881, 900, 924, 952, 968, 978, 992, 1011, 1038, 1049, 1052, 1071, 1092, 1098, 1107, 1131, 1161, 1166, 1188, 1203, 1239, 1253, 1258, 1261, 1281, 1304, 1310, 1314, 1334, 1339, 1354, 1376, 1382, 1395, 1401, 1405, 1412, 1426, 1482, 1484, 1485, 1490, 1491, 1505, 1505, 1509, 1522, 1598, 1636, 2958, 2962, 2992, 3010, 3018, 3033, 3036, 3040, 3052, 3055, 3060, 3066, 3082, 3084, 3098, 3168, 3179, 3196, 3564
Zero-point energy: 189.3 kcal/mol
Entropy at 298.15 K (vibrations below 60 cm^-1 counted as 60): 493.9 J/(mol K)
Rotational constants (GHz): 1.874, 0.211, 0.203

C=C[C@@H](N/C=C/O)C(C)(C)C, C9H17NO:

Vibrational wavenumbers, cm⁻¹: 40, 49, 72, 90, 132, 211, 219, 237, 261, 269, 290, 304, 322, 339, 357, 381, 407, 443, 465, 529, 611, 684, 748, 792, 820, 907, 922, 938, 950, 953, 961, 998, 1016, 1036, 1044, 1096, 1116, 1151, 1192, 1225, 1256, 1274, 1294, 1316, 1331, 1333, 1346, 1393, 1398, 1402, 1428, 1461, 1481, 1486, 1492, 1498, 1509, 1517, 1528, 1686, 1729, 3024, 3026, 3027, 3032, 3096, 3100, 3104, 3108, 3114, 3127, 3134, 3141, 3143, 3205, 3232, 3528, 3834
Zero-point energy: 155.4 kcal/mol
Entropy at 298.15 K (vibrations below 60 cm^-1 counted as 60): 478.0 J/(mol K)
Rotational constants (GHz): 1.761, 0.593, 0.510

C=C[C@@H](N/C=C\O)C(C)(C)C, C9H17NO:

Vibrational wavenumbers, cm⁻¹: 26, 53, 62, 83, 163, 210, 221, 248, 256, 270, 288, 327, 336, 351, 404, 417, 449, 531, 547, 668, 678, 736, 753, 807, 858, 924, 942, 943, 950, 951, 959, 995, 1016, 1021, 1038, 1066, 1112, 1139, 1157, 1228, 1233, 1266, 1290, 1312, 1327, 1344, 1371, 1398, 1402, 1426, 1429, 1454, 1466, 1486, 1492, 1494, 1509, 1516, 1526, 1687, 1715, 3027, 3028, 3032, 3038, 3098, 3101, 3104, 3108, 3116, 3122, 3135, 3144, 3167, 3231, 3232, 3504, 3670
Zero-point energy: 156.1 kcal/mol
Entropy at 298.15 K (vibrations below 60 cm^-1 counted as 60): 470.8 J/(mol K)
Rotational constants (GHz): 1.395, 0.774, 0.587